**Electron affinities of radicals (computed, gas phase, 298.15 K, ±0.02 eV)**

radical: anion | electron affinity (eV)
CN(C)c1cc([S])no1: CN(C)c1cc([S-])no1 | 2.610